# Enthalpies of isomers (computed, isolated molecules, 298.15 K)

## C11H14FNO3 (±0.03 eV)

| isomer | ΔH relative to the lowest isomer listed (eV) |
| --- | --- |
| CC(=O)NC[C@@H](O)[C@H](O)c1ccc(F)cc1 | 0.000 |
| CO[C@@](O)(CNC(C)=O)c1ccc(F)cc1 | 0.115 |

## C7H11NO (±0.008 eV)

| isomer | ΔH relative to the lowest isomer listed (eV) |
| --- | --- |
| C=CC/C(=N\O)C1CC1 | 0.000 |
| C=CC/C(=N/O)C1CC1 | 0.025 |

## C7H11F3O2 (±0.01 eV)

| isomer | ΔH relative to the lowest isomer listed (eV) |
| --- | --- |
| CO[C@@H]1CCC[C@@H](C(F)(F)F)O1 | 0.000 |
| CO[C@@H]1CCC[C@H](C(F)(F)F)O1 | 0.075 |

## C7H12O3Si (±0.009 eV)

| isomer | ΔH relative to the lowest isomer listed (eV) |
| --- | --- |
| C=C[C@@H]([SiH3])O/C=C/C(=O)OC | 0.000 |
| C=C[C@@H]([SiH3])O/C=C\C(=O)OC | 0.150 |

## C5H6O3 (±0.008 eV)

| isomer | ΔH relative to the lowest isomer listed (eV) |
| --- | --- |
| O=C/C=C(\O)CC=O | 0.000 |
| O=C/C=C(/O)CC=O | 0.258 |

## C14H13NO2 (±0.012 eV)

| isomer | ΔH relative to the lowest isomer listed (eV) |
| --- | --- |
| Cc1ccc([C@@H]2NC(=O)[C@@H]2c2ccco2)cc1 | 0.000 |
| Cc1ccc([C@@H]2NC(=O)[C@H]2c2ccco2)cc1 | 0.003 |

## C18H29N3OS2 (±0.015 eV)

| isomer | ΔH relative to the lowest isomer listed (eV) |
| --- | --- |
| CC(=O)[C@@]12CCN[C@@H]1[C@H]1CCC[C@@]1(/C=C/[C@@H]1C[C@@H](N(C)C)NS1)S2 | 0.000 |
| CC(=O)[C@@]12CCN[C@@H]1[C@@H]1CCC[C@]1(/C=C/[C@H]1C[C@H](N(C)C)NS1)S2 | 0.042 |
| CC(=O)[C@@]12CCN[C@@H]1[C@H]1CCC[C@@]1(/C=C\[C@H]1C[C@@H](N(C)C)NS1)S2 | 0.043 |
| CC(=O)[C@@]12CCN[C@@H]1[C@@H]1CCC[C@@]1(/C=C/[C@H]1C[C@@H](N(C)C)NS1)S2 | 0.320 |

## C4H7FO2 (±0.014 eV)

| isomer | ΔH relative to the lowest isomer listed (eV) |
| --- | --- |
| O[C@@H]1CO[C@H](F)C1 | 0.000 |
| FC[C@@H]1COCO1 | 0.710 |